## Computed electron affinities of radicals (gas phase, 298.15 K, ±2 kJ/mol)

radical: anion, electron affinity (kJ/mol)
[NH]CCC=CC(=O)CF: [NH-]CCC=CC(=O)CF, 129.2
NCCC=CC(=O)[CH]F: NCCC=CC(=O)[CH-]F, 198.8